Computed conformers (isolated molecules, atoms numbered as in the SMILES, hydrogens last, from a machine-learned potential, ±0.1 kcal/mol)

**COC[C@@H]1NC(=O)[C@H]1OC(F)(F)F**

conformer	shape	ΔE (kcal/mol)
1	C1-O2-C3-C4 178°; O2-C3-C4-N5 -66°; C6-C8-O9-C10 -173°; C8-O9-C10-F11 -57°	0.00
2	C1-O2-C3-C4 178°; O2-C3-C4-N5 55°; C6-C8-O9-C10 -172°; C8-O9-C10-F11 -57°	0.45
3	C1-O2-C3-C4 -81°; O2-C3-C4-N5 -65°; C6-C8-O9-C10 -174°; C8-O9-C10-F11 64°	1.46

**CCC(=O)/C=C/C[N+](=O)[O-]**

conformer	shape	ΔE (kcal/mol)
1	C1-C2-C3-O4 0°; C2-C3-C5-C6 1°; C5-C6-C7-N8 124°; C6-C7-N8-O9 49°	0.00
2	C1-C2-C3-O4 0°; C2-C3-C5-C6 180°; C5-C6-C7-N8 0°; C6-C7-N8-O9 89°	0.11
3	C1-C2-C3-O4 -1°; C2-C3-C5-C6 -175°; C5-C6-C7-N8 -119°; C6-C7-N8-O9 115°	0.41
4	C1-C2-C3-O4 0°; C2-C3-C5-C6 0°; C5-C6-C7-N8 0°; C6-C7-N8-O9 89°	1.36

19
CCC(=O)/C=C/C[N+](=O)[O-] conformer 1, 0.00 kcal/mol
C 0.936 1.160 2.982
C 0.308 0.772 1.656
C 1.312 0.190 0.687
O 2.485 0.062 0.975
C 0.853 -0.246 -0.657
C -0.403 -0.141 -1.100
C -0.797 -0.576 -2.470
N -1.914 -1.579 -2.404
O -2.873 -1.291 -1.705
O -1.794 -2.596 -3.063
H 1.720 1.899 2.837
H 0.183 1.576 3.648
H 1.387 0.296 3.463
H -0.162 1.635 1.177
H -0.489 0.039 1.797
H 1.633 -0.668 -1.280
H -1.189 0.271 -0.483
H -1.206 0.251 -3.050
H 0.011 -1.052 -3.012

19
CCC(=O)/C=C/C[N+](=O)[O-] conformer 2, 0.11 kcal/mol
C -1.797 2.684 -1.201
C -1.415 1.236 -0.966
C -0.197 1.075 -0.092
O 0.402 2.021 0.376
C 0.238 -0.329 0.166
C 1.308 -0.571 0.921
C 1.859 -1.915 1.262
N 1.045 -2.997 0.639
O 1.358 -3.354 -0.486
O 0.098 -3.422 1.280
H -2.679 2.749 -1.834
H -2.007 3.184 -0.258
H -0.983 3.223 -1.681
H -1.211 0.714 -1.906
H -2.228 0.676 -0.495
H -0.340 -1.130 -0.281
H 1.843 0.275 1.338
H 2.872 -2.031 0.883
H 1.834 -2.088 2.335

19
CCC(=O)/C=C/C[N+](=O)[O-] conformer 3, 0.41 kcal/mol
C -3.002 -1.311 -1.336
C -1.834 -1.303 -0.369
C -0.766 -0.302 -0.734
O -0.842 0.409 -1.712
C 0.406 -0.232 0.189
C 1.362 0.682 0.017
C 2.555 0.776 0.905
N 2.582 2.121 1.574
O 2.444 2.151 2.785
O 2.730 3.090 0.848
H -3.734 -2.061 -1.045
H -3.489 -0.339 -1.359
H -2.662 -1.528 -2.346
H -1.353 -2.284 -0.313
H -2.157 -1.080 0.652
H 0.452 -0.939 1.010
H 1.284 1.387 -0.801
H 2.544 0.039 1.701
H 3.480 0.724 0.335

19
CCC(=O)/C=C/C[N+](=O)[O-] conformer 4, 1.36 kcal/mol
C 2.453 2.269 -0.205
C 1.287 1.335 -0.472
C 0.910 0.516 0.743
O 1.503 0.628 1.797
C -0.214 -0.450 0.649
C -0.933 -0.651 -0.456
C -2.072 -1.610 -0.596
N -2.320 -2.339 0.679
O -3.095 -1.827 1.471
O -1.704 -3.378 0.855
H 3.336 1.709 0.094
H 2.690 2.843 -1.098
H 2.217 2.960 0.601
H 1.519 0.644 -1.287
H 0.404 1.894 -0.792
H -0.413 -0.993 1.565
H -0.716 -0.095 -1.360
H -2.995 -1.088 -0.838
H -1.857 -2.366 -1.347

**CCC(=O)/C=C\C[N+](=O)[O-]**

conformer	shape	ΔE (kcal/mol)
1	C1-C2-C3-O4 0°; C2-C3-C5-C6 -180°; C5-C6-C7-N8 179°; C6-C7-N8-O9 -145°	0.00
2	C1-C2-C3-O4 0°; C2-C3-C5-C6 175°; C5-C6-C7-N8 -173°; C6-C7-N8-O9 -35°	0.01
3	C1-C2-C3-O4 0°; C2-C3-C5-C6 179°; C5-C6-C7-N8 -179°; C6-C7-N8-O9 90°	0.61
4	C1-C2-C3-O4 -107°; C2-C3-C5-C6 -171°; C5-C6-C7-N8 170°; C6-C7-N8-O9 -152°	1.10

19
CCC(=O)/C=C\C[N+](=O)[O-] conformer 1, 0.00 kcal/mol
C 0.768 -1.150 -2.994
C 1.188 -0.133 -1.951
C 0.319 -0.144 -0.719
O -0.629 -0.899 -0.598
C 0.679 0.821 0.346
C 0.008 0.934 1.499
C -1.164 0.094 1.886
N -1.666 0.472 3.249
O -2.107 -0.431 3.940
O -1.639 1.652 3.562
H -0.255 -0.970 -3.319
H 0.808 -2.158 -2.588
H 1.422 -1.099 -3.862
H 2.219 -0.297 -1.624
H 1.171 0.885 -2.352
H 1.526 1.471 0.167
H 0.313 1.680 2.220
H -0.949 -0.968 1.920
H -2.011 0.239 1.218

19
CCC(=O)/C=C\C[N+](=O)[O-] conformer 2, 0.01 kcal/mol
C 1.549 -2.455 1.563
C 1.360 -1.826 0.197
C 0.507 -0.582 0.222
O 0.025 -0.144 1.251
C 0.283 0.084 -1.082
C -0.525 1.139 -1.247
C -1.324 1.774 -0.159
N -2.245 2.826 -0.708
O -1.860 3.490 -1.658
O -3.310 2.970 -0.132
H 2.040 -1.763 2.243
H 0.591 -2.720 2.002
H 2.157 -3.354 1.485
H 2.318 -1.555 -0.256
H 0.896 -2.524 -0.506
H 0.805 -0.315 -1.942
H -0.625 1.585 -2.226
H -0.695 2.294 0.562
H -1.946 1.077 0.391

19
CCC(=O)/C=C\C[N+](=O)[O-] conformer 3, 0.61 kcal/mol
C -2.648 -0.627 1.862
C -1.410 -1.270 1.269
C -0.567 -0.313 0.465
O -0.871 0.856 0.314
C 0.666 -0.872 -0.139
C 1.508 -0.152 -0.889
C 1.330 1.298 -1.225
N 2.464 1.710 -2.105
O 2.309 1.592 -3.311
O 3.484 2.098 -1.557
H -2.378 0.193 2.523
H -3.282 -0.217 1.079
H -3.223 -1.356 2.429
H -0.769 -1.698 2.044
H -1.668 -2.107 0.613
H 0.887 -1.916 0.042
H 2.390 -0.632 -1.293
H 1.366 1.930 -0.344
H 0.414 1.484 -1.776

19
CCC(=O)/C=C\C[N+](=O)[O-] conformer 4, 1.10 kcal/mol
C -2.684 0.756 0.942
C -1.542 0.256 1.828
C -0.402 -0.256 0.986
O -0.154 -1.445 0.887
C 0.388 0.760 0.249
C 1.309 0.456 -0.673
C 1.659 -0.929 -1.101
N 2.546 -0.925 -2.314
O 2.471 -1.904 -3.036
O 3.301 0.019 -2.483
H -3.072 -0.052 0.324
H -2.354 1.558 0.283
H -3.499 1.138 1.553
H -1.180 1.073 2.456
H -1.877 -0.556 2.470
H 0.200 1.801 0.475
H 1.861 1.250 -1.158
H 0.802 -1.543 -1.350
H 2.227 -1.460 -0.338

**O=[N+]([O-])[C@@H]1CNC[C@@]2(C(F)F)CCC[C@H]12**

conformer	shape	ΔE (kcal/mol)
1	O1-N2-C4-C5 18°; C7-C8-C9-F10 -178°; N2 on C4 axial; C9 on C8 axial; C12 on C8 equatorial; C14 on C15 equatorial	0.00
2	O1-N2-C4-C5 -167°; C7-C8-C9-F10 64°; N2 on C4 axial; C9 on C8 axial; C12 on C8 equatorial; C14 on C15 equatorial	1.05
3	O1-N2-C4-C5 -14°; C7-C8-C9-F10 67°; N2 on C4 axial; C9 on C8 axial; C12 on C8 equatorial; C14 on C15 equatorial	1.11
4	O1-N2-C4-C5 173°; C7-C8-C9-F10 -60°; N2 on C4 axial; C9 on C8 axial; C12 on C8 equatorial; C14 on C15 equatorial	2.68
5	O1-N2-C4-C5 40°; C7-C8-C9-F10 179°	4.98

**O=[N+]([O-])[C@@H]1CNC[C@]2(C(F)F)CCC[C@@H]12**

conformer	shape	ΔE (kcal/mol)
1	O1-N2-C4-C5 64°; C7-C8-C9-F10 -63°; N2 on C4 equatorial; C9 on C8 axial; C12 on C8 equatorial; C14 on C15 equatorial	0.00
2	O1-N2-C4-C5 -107°; C7-C8-C9-F10 -60°; N2 on C4 equatorial; C9 on C8 axial; C12 on C8 equatorial; C14 on C15 equatorial	1.36
3	O1-N2-C4-C5 54°; C7-C8-C9-F10 58°	3.51

**O=[N+]([O-])[C@@H]1CNC[C@]2(C(F)F)CCC[C@H]12**

conformer	shape	ΔE (kcal/mol)
1	O1-N2-C4-C5 9°; C7-C8-C9-F10 175°; N2 on C4 equatorial; C9 on C8 axial; C12 on C8 equatorial; C14 on C15 axial	0.00
2	O1-N2-C4-C5 -169°; C7-C8-C9-F10 178°; N2 on C4 equatorial; C9 on C8 axial; C12 on C8 equatorial; C14 on C15 axial	1.02
3	O1-N2-C4-C5 19°; C7-C8-C9-F10 -65°; N2 on C4 equatorial; C9 on C8 axial; C12 on C8 equatorial; C14 on C15 axial	2.09
4	O1-N2-C4-C5 -178°; C7-C8-C9-F10 68°; N2 on C4 equatorial; C9 on C8 axial; C12 on C8 equatorial; C14 on C15 axial	2.76
5	O1-N2-C4-C5 -153°; C7-C8-C9-F10 66°	3.44